## Proton affinities, computed (gas phase, 298.15 K, machine-learned potential, ±0.4 kcal/mol)

### N#Cc1nnsn1

ion formed      atom  proton affinity (kcal/mol)
N#Cc1nsn[nH+]1  N     181.2
[NH+]#Cc1nnsn1  N     175.5
N#Cc1n[nH+]sn1  N     173.9
N#Cc1nns[nH+]1  N     169.6

### N#Cc1nsnc1F

ion formed       atom  proton affinity (kcal/mol)
[NH+]#Cc1nsnc1F  N     178.6
N#Cc1[nH+]snc1F  N     176.9
N#Cc1ns[nH+]c1F  N     175.5